**Conformers of CP(C)[C@@H]1COC(=O)[C@H]1c1ccc(F)cc1 (calculated, isolated molecules, atoms numbered as in the SMILES, hydrogens last, ±0.4 kJ/mol)**

| conformer | shape | energy above the lowest (kJ/mol) |
| --- | --- | --- |
| 1 | C1-P2-C4-C5 -161°; C7-C9-C10-C11 53° | 0.00 |
| 2 | C1-P2-C4-C5 88°; C7-C9-C10-C11 -122° | 5.85 |
| 3 | C1-P2-C4-C5 175°; C7-C9-C10-C11 -159° | 7.85 |
| 4 | C1-P2-C4-C5 -57°; C7-C9-C10-C11 -163° | 8.47 |
| 5 | C1-P2-C4-C5 -49°; C7-C9-C10-C11 -141° | 8.95 |